# Electron affinities of radicals (calculated, isolated molecules, 298.15 K, from a machine-learned potential, ±0.019 eV)

radical	anion	electron affinity (eV)
COOCB([O])O	COOCB([O-])O	3.292